## Electron affinities of radicals, computed (gas phase, 298.15 K, ±0.02 eV)

| radical | anion | electron affinity (eV) |
| --- | --- | --- |
| [CH2]C(=O)Oc1ccc(Cc2ccccc2)cn1 | [CH2-]C(=O)Oc1ccc(Cc2ccccc2)cn1 | 2.317 |
| [CH2]C(=O)C=CC(O)[SiH3] | [CH2-]C(=O)C=CC(O)[SiH3] | 2.647 |
| [C]#Cc1csc(Cl)n1 | [C-]#Cc1csc(Cl)n1 | 3.456 |